Calculated reaction thermochemistry (gas phase, 298.15 K, machine-learned potential, ±2 kJ/mol)

reaction: ΔH (kJ/mol) | ΔG (kJ/mol)
CSCC#CCBr + C → C#CCSC + CCBr: 14.2 | 7.7
CSCC#CCBr + Cl → CSCC#CCCl + Br: 12.2 | 11.3
C=C(COC)C1CO1 + C → C=C(C)C1CO1 + COC: 18.2 | 11.3
C=C(COC)C1CO1 + Cl → COCC(CCl)C1CO1: -60.7 | -16.7